Conformers (computed, isolated molecules, atoms numbered as in the SMILES, hydrogens last, ±0.1 kcal/mol)

NN[C@@H]1C[C@@H](/N=C\[C@@H]2CC[C@@H](C=O)OC2)C[C@@H]1O:

conformer: shape, relative energy (kcal/mol)
- 1: H19-N1-N2-C3 84°; N1-N2-C3-C4 -61°; C4-C5-N6-C7 -149°; N6-C7-C8-C9 -143°; C10-C11-C12-O13 -48°; C7 on C8 equatorial; C12 on C11 equatorial, 0.00
- 2: H19-N1-N2-C3 86°; N1-N2-C3-C4 62°; C4-C5-N6-C7 -87°; N6-C7-C8-C9 -131°; C10-C11-C12-O13 -52°; C7 on C8 equatorial; C12 on C11 equatorial, 2.24
- 3: H19-N1-N2-C3 -32°; N1-N2-C3-C4 -61°; C4-C5-N6-C7 -115°; N6-C7-C8-C9 60°; C10-C11-C12-O13 -46°; C7 on C8 equatorial; C12 on C11 equatorial, 2.85
- 4: H19-N1-N2-C3 -85°; N1-N2-C3-C4 -74°; C4-C5-N6-C7 -137°; N6-C7-C8-C9 -75°; C10-C11-C12-O13 123°; C7 on C8 axial; C12 on C11 axial, 3.62
- 5: H19-N1-N2-C3 -83°; N1-N2-C3-C4 -57°; C4-C5-N6-C7 -128°; N6-C7-C8-C9 65°; C10-C11-C12-O13 120°; C7 on C8 equatorial; C12 on C11 equatorial, 5.87

NN[C@@H]1C[C@@H](/N=C\[C@@H]2CC[C@H](C=O)OC2)C[C@H]1O:

- 1: H19-N1-N2-C3 27°; N1-N2-C3-C4 -173°; C4-C5-N6-C7 -127°; N6-C7-C8-C9 -77°; C10-C11-C12-O13 53°; C7 on C8 axial; C12 on C11 equatorial, 0.00
- 2: H19-N1-N2-C3 93°; N1-N2-C3-C4 68°; C4-C5-N6-C7 -132°; N6-C7-C8-C9 -77°; C10-C11-C12-O13 55°; C7 on C8 axial; C12 on C11 equatorial, 0.74
- 3: H19-N1-N2-C3 -157°; N1-N2-C3-C4 -177°; C4-C5-N6-C7 -153°; N6-C7-C8-C9 -131°; C10-C11-C12-O13 -119°; C7 on C8 axial; C12 on C11 equatorial, 1.96
- 4: H19-N1-N2-C3 -86°; N1-N2-C3-C4 -68°; C4-C5-N6-C7 -154°; N6-C7-C8-C9 132°; C10-C11-C12-O13 57°; C7 on C8 axial; C12 on C11 equatorial, 3.36
- 5: H19-N1-N2-C3 -158°; N1-N2-C3-C4 -173°; C4-C5-N6-C7 -128°; N6-C7-C8-C9 -77°; C10-C11-C12-O13 -115°; hydrogen bond O18-H···N6 2.04 Å, 4.01

NN[C@@H]1C[C@@H](/N=C/c2nn[nH]n2)[C@H](B(O)O)C1:

- 1: H18-N1-N2-C3 160°; N1-N2-C3-C4 -64°; C4-C5-N6-C7 -124°; N6-C7-C8-N9 179°; C5-C13-B14-O15 -84°, 0.00
- 2: H18-N1-N2-C3 30°; N1-N2-C3-C4 -62°; C4-C5-N6-C7 -135°; N6-C7-C8-N9 1°; C5-C13-B14-O15 -153°, 3.85
- 3: H18-N1-N2-C3 -31°; N1-N2-C3-C4 -72°; C4-C5-N6-C7 -133°; N6-C7-C8-N9 -180°; C5-C13-B14-O15 -172°, 5.69
- 4: H18-N1-N2-C3 -85°; N1-N2-C3-C4 -171°; C4-C5-N6-C7 -133°; N6-C7-C8-N9 2°; C5-C13-B14-O15 -165°, 6.00
- 5: H18-N1-N2-C3 31°; N1-N2-C3-C4 -59°; C4-C5-N6-C7 -133°; N6-C7-C8-N9 -180°; C5-C13-B14-O15 14°, 6.49

NN[C@@H]1C[C@H](/N=C/c2nn[nH]n2)[C@@H](B(O)O)C1:

- 1: H18-N1-N2-C3 155°; N1-N2-C3-C4 -177°; C4-C5-N6-C7 103°; N6-C7-C8-N9 -7°; C5-C13-B14-O15 122°, 0.00
- 2: H18-N1-N2-C3 -31°; N1-N2-C3-C4 -70°; C4-C5-N6-C7 103°; N6-C7-C8-N9 174°; C5-C13-B14-O15 122°, 1.01
- 3: H18-N1-N2-C3 85°; N1-N2-C3-C4 -171°; C4-C5-N6-C7 108°; N6-C7-C8-N9 -7°; C5-C13-B14-O15 121°, 1.20
- 4: H18-N1-N2-C3 -91°; N1-N2-C3-C4 58°; C4-C5-N6-C7 108°; N6-C7-C8-N9 177°; C5-C13-B14-O15 123°, 1.97
- 5: H18-N1-N2-C3 -87°; N1-N2-C3-C4 -167°; C4-C5-N6-C7 128°; N6-C7-C8-N9 1°; C5-C13-B14-O15 17°, 2.92

NN[C@@H]1C[C@H](/N=C\c2nn[nH]n2)[C@@H](B(O)O)C1:

- 1: H18-N1-N2-C3 -30°; N1-N2-C3-C4 -70°; C4-C5-N6-C7 84°; N6-C7-C8-N9 174°; C5-C13-B14-O15 127°; hydrogen bond O16-H···N6 2.19 Å, 0.00
- 2: H18-N1-N2-C3 -88°; N1-N2-C3-C4 -167°; C4-C5-N6-C7 91°; N6-C7-C8-N9 174°; C5-C13-B14-O15 -139°, 4.79
- 3: H18-N1-N2-C3 -31°; N1-N2-C3-C4 -179°; C4-C5-N6-C7 96°; N6-C7-C8-N9 -18°; C5-C13-B14-O15 26°, 5.49
- 4: H18-N1-N2-C3 -31°; N1-N2-C3-C4 -70°; C4-C5-N6-C7 151°; N6-C7-C8-N9 123°; C5-C13-B14-O15 72°, 5.96
- 5: H18-N1-N2-C3 152°; N1-N2-C3-C4 180°; C4-C5-N6-C7 97°; N6-C7-C8-N9 -18°; C5-C13-B14-O15 22°, 6.00

NN[C@@H]1C[C@@H](NC(=O)c2cnc3ccncc3n2)SC[C@@H]1O:

- 1: H23-N1-N2-C3 -85°; N1-N2-C3-C4 46°; C4-C5-N6-C7 -81°; C5-N6-C7-O8 -1°; N6-C7-C9-C10 180°; N2 on C3 axial; N6 on C5 equatorial; O22 on C21 equatorial, 0.00
- 2: H23-N1-N2-C3 94°; N1-N2-C3-C4 -168°; C4-C5-N6-C7 -150°; C5-N6-C7-O8 7°; N6-C7-C9-C10 -176°; N2 on C3 equatorial; N6 on C5 axial; O22 on C21 axial, 0.81
- 3: H23-N1-N2-C3 -78°; N1-N2-C3-C4 -156°; C4-C5-N6-C7 -84°; C5-N6-C7-O8 -1°; N6-C7-C9-C10 177°; N2 on C3 axial; N6 on C5 equatorial; O22 on C21 equatorial, 1.88
- 4: H23-N1-N2-C3 -93°; N1-N2-C3-C4 47°; C4-C5-N6-C7 -72°; C5-N6-C7-O8 5°; N6-C7-C9-C10 -178°, 2.34
- 5: H23-N1-N2-C3 -86°; N1-N2-C3-C4 -62°; C4-C5-N6-C7 -83°; C5-N6-C7-O8 -2°; N6-C7-C9-C10 178°, 4.10